# Computed tautomers (isolated molecules, 298.15 K, machine-learned potential, ±0.018 eV)

| tautomer A | tautomer B | ΔH (A to B) (eV) | ΔG (A to B) (eV) |
| --- | --- | --- | --- |
| NC(=O)Nc1cccs1 | N=C(O)Nc1cccs1 | 0.705 | 0.717 |
| NC(=O)Nc1cccs1 | NC(O)=Nc1cccs1 | 0.458 | 0.487 |
| NC(=O)Nc1cccs1 | N=C(O)N=C1CC=CS1 | 1.123 | 1.155 |
| NC(=O)Nc1cccs1 | NC(=O)N=C1CC=CS1 | 0.366 | 0.372 |